## Reaction energies (calculated, isolated molecules, 298.15 K, from a machine-learned potential, ±0.02 eV)

reaction: type | ΔH (eV)
CC(=O)C(C)CCCN + methanol (CO) ⇌ COC(C)(O)C(C)CCCN: addition of methanol to the carbonyl group | -0.292
CC(=O)C(C)CCCN + methylamine (CN) ⇌ CN=C(C)C(C)CCCN + water (O): imine formation with methylamine | 0.021
CC(=O)C(C)CCCN + methane (C) ⇌ CCC(C)C(C)=O + ethylamine (CCN): exchange of groups with methane | 0.148
CC(=O)C(C)CCCN + methane (C) ⇌ CC(=O)C(C)C + CCCN: exchange of groups with methane | 0.159
CC(=O)C(C)CCCN + hydrogen cyanide (C#N) ⇌ CC(CCCN)C(C)(O)C#N: addition of hydrogen cyanide to the carbonyl group | -0.409
CC(=O)C(C)CCCN + chlorine (ClCl) ⇌ CC(=O)C(C)CC(Cl)CN + hydrogen chloride (Cl): chlorination of a saturated carbon | -1.441
CC(=O)C(C)CCCN + hydrogen ([H][H]) ⇌ CC(O)C(C)CCCN: hydrogenation of the C=O bond | -0.503
CC(=O)C(C)CCCN + chlorine (ClCl) ⇌ CC(=O)C(C)C(Cl)CCN + hydrogen chloride (Cl): chlorination of a saturated carbon | -1.339
CC(=O)OC(C)F + water (O) ⇌ acetic acid (CC(=O)O) + CC(O)F: hydrolysis of the C(=O)-O bond | -0.009
CC(=O)OC(C)F + methane (C) ⇌ ethane (CC) + CC(F)OC=O: exchange of groups with methane | 0.454
CC(=O)OC(C)F + methane (C) ⇌ ethane (CC) + CC(=O)OCF: exchange of groups with methane | 0.405
CC(=O)OC(C)F + chlorine (ClCl) ⇌ CC(F)OC(=O)CCl + hydrogen chloride (Cl): chlorination of a saturated carbon | -0.978
CC(=O)OC(C)F + chlorine (ClCl) ⇌ CC(=O)OC(F)CCl + hydrogen chloride (Cl): chlorination of a saturated carbon | -1.090
OB(O)CN=C=S + chlorine (ClCl) ⇌ OB(O)C(Cl)N=C=S + hydrogen chloride (Cl): chlorination of a saturated carbon | -1.083
C=CCC(=O)OCSC + hydrogen chloride (Cl) ⇌ CSCOC(=O)CC(C)Cl: addition of hydrogen chloride to the C=C bond | -0.756
C=CCC(=O)OCSC + bromine (BrBr) ⇌ CSCOC(=O)CC(Br)CBr: addition of bromine to the C=C bond | -1.285
C=CCC(=O)OCSC + water (O) ⇌ C=CCC(=O)O + CSCO: hydrolysis of the C(=O)-O bond | 0.085
C=CCC(=O)OCSC + water (O) ⇌ CSCOC(=O)CCCO: addition of water to the C=C bond | -0.489
C=CCC(=O)OCSC + water (O) ⇌ CSCOC(=O)CC(C)O: addition of water to the C=C bond | -0.645
C=CCC(=O)OCSC + methane (C) ⇌ ethylene (C=C) + CCC(=O)OCSC: exchange of groups with methane | 0.170
C=CCC(=O)OCSC + methane (C) ⇌ propene (C=CC) + CSCOC(C)=O: exchange of groups with methane | 0.061
C=CCC(=O)OCSC + hydrogen chloride (Cl) ⇌ CSCOC(=O)CCCCl: addition of hydrogen chloride to the C=C bond | -0.691
C=C(C)COC(C)=N + hydrogen bromide (Br) ⇌ CC(=N)OCC(C)CBr: addition of hydrogen bromide to the C=C bond | -0.714
C=C(C)COC(C)=N + hydrogen ([H][H]) ⇌ C=C(C)COC(C)N: hydrogenation of the C=N bond | -0.545
C=C(C)COC(C)=N + hydrogen bromide (Br) ⇌ CC(=N)OCC(C)(C)Br: addition of hydrogen bromide to the C=C bond | -0.841
C=C(C)COC(C)=N + hydrogen chloride (Cl) ⇌ CC(=N)OCC(C)CCl: addition of hydrogen chloride to the C=C bond | -0.609
C=C(C)COC(C)=N + hydrogen chloride (Cl) ⇌ CC(=N)OCC(C)(C)Cl: addition of hydrogen chloride to the C=C bond | -0.788
C=C(C)COC(C)=N + 1,3-butadiene (C=CC=C) ⇌ CC(=N)OCC1(C)CC=CCC1: Diels-Alder reaction with 1,3-butadiene | -1.717
C=C(C)COC(C)=N + methane (C) ⇌ C=C(C)COC=N + ethane (CC): exchange of groups with methane | 0.373
C=C(C)COC(C)=N + bromine (BrBr) ⇌ CC(=N)OCC(C)(Br)CBr: addition of bromine to the C=C bond | -1.253
O=C(O)CC(F)C(F)F + chlorine (ClCl) ⇌ O=C(O)C(Cl)C(F)C(F)F + hydrogen chloride (Cl): chlorination of a saturated carbon | -0.939
O=C(O)CC(F)C(F)F + methanol (CO) ⇌ COC(=O)CC(F)C(F)F + water (O): esterification with methanol | -0.227
O=C(O)CC(F)C(F)F + methylamine (CN) ⇌ CNC(=O)CC(F)C(F)F + water (O): condensation of the acid with methylamine | -0.323
O=C(O)CC(F)C(F)F + methane (C) ⇌ acetic acid (CC(=O)O) + CC(F)C(F)F: exchange of groups with methane | 0.017
O=C(O)CC(F)C(F)F ⇌ CC(F)C(F)F + carbon dioxide (O=C=O): loss of carbon dioxide | -0.377
O=C(O)CC(F)C(F)F + methane (C) ⇌ propionic acid (CCC(=O)O) + FCC(F)F: exchange of groups with methane | 0.238
O=C(O)CC(F)C(F)F + chlorine (ClCl) ⇌ O=C(O)CC(F)(Cl)C(F)F + hydrogen chloride (Cl): chlorination of a saturated carbon | -1.186
COC1CCOC1C + chlorine (ClCl) ⇌ COC1(Cl)CCOC1C + hydrogen chloride (Cl): chlorination of a saturated carbon | -1.449
COC1CCOC1C + chlorine (ClCl) ⇌ CC1OCCC1OCCl + hydrogen chloride (Cl): chlorination of a saturated carbon | -1.395
C=CC1CCCSC1 + hydrogen chloride (Cl) ⇌ ClCCC1CCCSC1: addition of hydrogen chloride to the C=C bond | -0.629
C=CC1CCCSC1 + chlorine (ClCl) ⇌ C=CC1CSCCC1Cl + hydrogen chloride (Cl): chlorination of a saturated carbon | -1.353
C=CC1CCCSC1 + hydrogen bromide (Br) ⇌ BrCCC1CCCSC1: addition of hydrogen bromide to the C=C bond | -0.709
C=CC1CCCSC1 + hydrogen peroxide (OO) ⇌ C=CC1CCCS(=O)C1 + water (O): oxidation of the sulfur atom with hydrogen peroxide | -2.284
C=CC1CCCSC1 + hydrogen chloride (Cl) ⇌ CC(Cl)C1CCCSC1: addition of hydrogen chloride to the C=C bond | -0.740
C=CC1CCCSC1 + hydrogen bromide (Br) ⇌ CC(Br)C1CCCSC1: addition of hydrogen bromide to the C=C bond | -0.825
C=CC1CCCSC1 + bromine (BrBr) ⇌ BrCC(Br)C1CCCSC1: addition of bromine to the C=C bond | -1.270
C=CC1CCCSC1 + hydrogen ([H][H]) ⇌ CCC1CCCSC1: hydrogenation of the C=C bond | -1.297
COC(O)C[SiH3] ⇌ COC(=O)C[SiH3] + hydrogen ([H][H]): loss of hydrogen from the alcohol | 0.033
COC(O)C[SiH3] ⇌ COC=C[SiH3] + water (O): loss of water | 0.542
COC(O)C[SiH3] + methane (C) ⇌ COC(C)O + C[SiH3]: exchange of groups with methane | 0.019
COC(O)C[SiH3] + chlorine (ClCl) ⇌ COC(O)C([SiH3])Cl + hydrogen chloride (Cl): chlorination of a saturated carbon | -1.189
COC(O)C[SiH3] + chlorine (ClCl) ⇌ COC(O)(Cl)C[SiH3] + hydrogen chloride (Cl): chlorination of a saturated carbon | -1.452
COC(O)C[SiH3] + methane (C) ⇌ CC[SiH3] + COCO: exchange of groups with methane | 0.400
CC(C)(Br)CN + methane (C) ⇌ CC(C)(C)Br + methylamine (CN): exchange of groups with methane | 0.229
CC(C)(Br)CN + ammonia (N) ⇌ CC(C)(N)CN + hydrogen bromide (Br): exchange of bromine for amino | 0.230
CC(C)(Br)CN ⇌ CC(C)=CN + hydrogen bromide (Br): loss of hydrogen bromide | 0.666
CC(C)(Br)CN + hydrogen chloride (Cl) ⇌ CC(C)(Cl)CN + hydrogen bromide (Br): exchange of bromine for chlorine | 0.071
CC(C)(Br)CN ⇌ C=C(C)CN + hydrogen bromide (Br): loss of hydrogen bromide | 0.881
CC(C)(Br)CN + chlorine (ClCl) ⇌ CC(C)(Br)C(N)Cl + hydrogen chloride (Cl): chlorination of a saturated carbon | -1.440
CC(C)(Br)CN + chlorine (ClCl) ⇌ CC(Br)(CN)CCl + hydrogen chloride (Cl): chlorination of a saturated carbon | -1.234
CC(C)(Br)CN + methane (C) ⇌ CC(C)Br + ethylamine (CCN): exchange of groups with methane | 0.297
CC=CCN[N+](=O)[O-] + hydrogen chloride (Cl) ⇌ CC(Cl)CCN[N+](=O)[O-]: addition of hydrogen chloride to the C=C bond | -0.691
CC=CCN[N+](=O)[O-] + 1,3-butadiene (C=CC=C) ⇌ CC1CC=CCC1CN[N+](=O)[O-]: Diels-Alder reaction with 1,3-butadiene | -1.677
CC=CCN[N+](=O)[O-] + chlorine (ClCl) ⇌ O=[N+]([O-])NCC=CCCl + hydrogen chloride (Cl): chlorination of a saturated carbon | -1.159
CC=CCN[N+](=O)[O-] + bromine (BrBr) ⇌ CC(Br)C(Br)CN[N+](=O)[O-]: addition of bromine to the C=C bond | -1.256
CC=CCN[N+](=O)[O-] + chlorine (ClCl) ⇌ CC=CC(Cl)N[N+](=O)[O-] + hydrogen chloride (Cl): chlorination of a saturated carbon | -1.188
CC=CCN[N+](=O)[O-] + hydrogen bromide (Br) ⇌ CC(Br)CCN[N+](=O)[O-]: addition of hydrogen bromide to the C=C bond | -0.806
CC=CCN[N+](=O)[O-] + water (O) ⇌ CC(O)CCN[N+](=O)[O-]: addition of water to the C=C bond | -0.546
CC=CCN[N+](=O)[O-] + hydrogen chloride (Cl) ⇌ CCC(Cl)CN[N+](=O)[O-]: addition of hydrogen chloride to the C=C bond | -0.672
O=C1CC(S)C(=O)N1 + chlorine (ClCl) ⇌ O=C1CC(S)(Cl)C(=O)N1 + hydrogen chloride (Cl): chlorination of a saturated carbon | -1.121
O=C1CC(S)C(=O)N1 + chlorine (ClCl) ⇌ O=C1NC(=O)C(Cl)C1S + hydrogen chloride (Cl): chlorination of a saturated carbon | -1.034